## Computed proton affinities (isolated molecules, 298.15 K, ±0.5 kcal/mol)

### C#Cc1nc(C=O)co1

ion formed: atom, proton affinity (kcal/mol)
C#Cc1[nH+]c(C=O)co1: N, 207.1
C#Cc1nc(C=[OH+])co1: O, 197.6

### C#Cc1nc(CO)co1

C#Cc1[nH+]c(CO)co1: N, 216.1

### C#Cc1nc(Cl)co1

C#Cc1[nH+]c(Cl)co1: N, 205.9